## Conformers (computed, isolated molecules, atoms numbered as in the SMILES, hydrogens last, ±0.004 eV)

### C/C=N\Cc1ccc([N+](=O)[O-])cc1

conformer: shape, ΔE (eV)
1: C2-N3-C4-C5 176°; N3-C4-C5-C6 -175°; C7-C8-N9-O10 1°, 0.000
2: C2-N3-C4-C5 -83°; N3-C4-C5-C6 -41°; C7-C8-N9-O10 -1°, 0.025
3: C2-N3-C4-C5 80°; N3-C4-C5-C6 -167°; C7-C8-N9-O10 0°, 0.028
4: C2-N3-C4-C5 180°; N3-C4-C5-C6 89°; C7-C8-N9-O10 0°, 0.058

### C=Cc1ccc(C=C)cc1

1: C1-C2-C3-C4 -1°; C5-C6-C7-C8 1°, 0.000
2: C1-C2-C3-C4 -180°; C5-C6-C7-C8 -1°, 0.004